**Reaction energies (computed, isolated molecules, 298.15 K, from a machine-learned potential, ±0.6 kcal/mol)**

| reaction | type | heat of reaction (kcal/mol) | Gibbs energy of reaction (kcal/mol) |
| --- | --- | --- | --- |
| CS(=O)(=O)c1ccno1 + ClCl -> CS(=O)(=O)c1cc(Cl)no1 + Cl | chlorination of the aromatic ring | -23.3 | -22.8 |
| CS(=O)c1ccon1 + ClCl -> CS(=O)c1cc(Cl)on1 + Cl | chlorination of the aromatic ring | -25.4 | -24.9 |
| CSc1cc(C)on1 + OO -> Cc1cc(S(C)=O)no1 + O | oxidation of the sulfur atom with hydrogen peroxide | -46.2 | -44.8 |